**Calculated conformers (isolated molecules, atoms numbered as in the SMILES, hydrogens last, from a machine-learned potential, ±0.1 kcal/mol)**

**CCn1ncnc1Nc1ccccc1C(C)=O**

| conformer | shape | ΔE (kcal/mol) |
| --- | --- | --- |
| 1 | C1-C2-N3-N4 -94°; N6-C7-N8-C9 -2°; C7-N8-C9-C10 -4°; C13-C14-C15-C16 1°; hydrogen bond N8-H···O17 1.74 Å | 0.00 |
| 2 | C1-C2-N3-N4 92°; N6-C7-N8-C9 8°; C7-N8-C9-C10 -1°; C13-C14-C15-C16 -1°; hydrogen bond N8-H···O17 1.74 Å | 0.01 |
| 3 | C1-C2-N3-N4 1°; N6-C7-N8-C9 0°; C7-N8-C9-C10 0°; C13-C14-C15-C16 0°; hydrogen bond N8-H···O17 1.74 Å | 1.36 |
| 4 | C1-C2-N3-N4 -82°; N6-C7-N8-C9 -107°; C7-N8-C9-C10 -8°; C13-C14-C15-C16 -6°; hydrogen bond N8-H···O17 1.84 Å | 3.52 |
| 5 | C1-C2-N3-N4 62°; N6-C7-N8-C9 -102°; C7-N8-C9-C10 -7°; C13-C14-C15-C16 -4°; hydrogen bond N8-H···O17 1.84 Å | 3.54 |

**Cc1ccc(CC=C=CS)cc1**

| conformer | shape | ΔE (kcal/mol) |
| --- | --- | --- |
| 1 | C4-C5-C6-C7 106°; C5-C6-C7-C8 110°; C8-C9-S10-H22 -4° | 0.00 |
| 2 | C4-C5-C6-C7 104°; C5-C6-C7-C8 112°; C8-C9-S10-H22 -2° | 0.01 |
| 3 | C4-C5-C6-C7 106°; C5-C6-C7-C8 120°; C8-C9-S10-H22 0° | 0.23 |
| 4 | C4-C5-C6-C7 -74°; C5-C6-C7-C8 117°; C8-C9-S10-H22 0° | 0.24 |
| 5 | C4-C5-C6-C7 -65°; C5-C6-C7-C8 115°; C8-C9-S10-H22 -139° | 0.41 |

**N#CCC(=O)[C@@H](CCO)c1nnon1**

| conformer | shape | ΔE (kcal/mol) |
| --- | --- | --- |
| 1 | C2-C3-C4-O5 -136°; C3-C4-C6-C7 46°; C4-C6-C7-C8 68°; C6-C7-C8-O9 -47°; C7-C8-O9-H22 97° | 0.00 |
| 2 | C2-C3-C4-O5 150°; C3-C4-C6-C7 122°; C4-C6-C7-C8 -71°; C6-C7-C8-O9 61°; C7-C8-O9-H22 -160° | 0.36 |
| 3 | C2-C3-C4-O5 -151°; C3-C4-C6-C7 62°; C4-C6-C7-C8 55°; C6-C7-C8-O9 -68°; C7-C8-O9-H22 163° | 0.79 |
| 4 | C2-C3-C4-O5 26°; C3-C4-C6-C7 76°; C4-C6-C7-C8 42°; C6-C7-C8-O9 -73°; C7-C8-O9-H22 158° | 2.22 |

**C[S@@](=O)CN**

| conformer | shape | ΔE (kcal/mol) |
| --- | --- | --- |
| 1 | C1-S2-C4-N5 -72°; S2-C4-N5-H11 74° | 0.00 |
| 2 | C1-S2-C4-N5 -168°; S2-C4-N5-H11 53° | 0.02 |
| 3 | C1-S2-C4-N5 -63°; S2-C4-N5-H11 -171° | 1.30 |
| 4 | C1-S2-C4-N5 71°; S2-C4-N5-H11 -66° | 2.01 |
| 5 | C1-S2-C4-N5 70°; S2-C4-N5-H11 -156° | 2.27 |

**CC(C)c1cccc(C(=O)NCS)c1**

| conformer | shape | ΔE (kcal/mol) |
| --- | --- | --- |
| 1 | C1-C2-C4-C5 121°; C7-C8-C9-O10 159°; C8-C9-N11-C12 -174°; C9-N11-C12-S13 74°; N11-C12-S13-H28 -70° | 0.00 |
| 2 | C1-C2-C4-C5 -60°; C7-C8-C9-O10 158°; C8-C9-N11-C12 -174°; C9-N11-C12-S13 74°; N11-C12-S13-H28 -69° | 0.11 |
| 3 | C1-C2-C4-C5 117°; C7-C8-C9-O10 -21°; C8-C9-N11-C12 -173°; C9-N11-C12-S13 74°; N11-C12-S13-H28 -69° | 0.23 |
| 4 | C1-C2-C4-C5 125°; C7-C8-C9-O10 -155°; C8-C9-N11-C12 -173°; C9-N11-C12-S13 76°; N11-C12-S13-H28 -69° | 0.63 |
| 5 | C1-C2-C4-C5 62°; C7-C8-C9-O10 -156°; C8-C9-N11-C12 176°; C9-N11-C12-S13 170°; N11-C12-S13-H28 -70° | 2.14 |

**CC(=O)O/C=C/B(O)O**

| conformer | shape | ΔE (kcal/mol) |
| --- | --- | --- |
| 1 | C1-C2-O4-C5 -179°; C2-O4-C5-C6 -178°; C5-C6-B7-O8 -178°; C6-B7-O8-H15 0°; C6-B7-O9-H16 -180° | 0.00 |
| 2 | C1-C2-O4-C5 -178°; C2-O4-C5-C6 -177°; C5-C6-B7-O8 -178°; C6-B7-O8-H15 180°; C6-B7-O9-H16 -180° | 2.38 |
| 3 | C1-C2-O4-C5 -2°; C2-O4-C5-C6 175°; C5-C6-B7-O8 -180°; C6-B7-O8-H15 0°; C6-B7-O9-H16 -180° | 5.55 |
| 4 | C1-C2-O4-C5 -178°; C2-O4-C5-C6 12°; C5-C6-B7-O8 -178°; C6-B7-O8-H15 -180°; C6-B7-O9-H16 -180° | 5.98 |